**Calculated enthalpies of isomers (gas phase, 298.15 K)**

C7H10OSi (±0.008 eV)

| isomer | enthalpy above the lowest of these (eV) |
| --- | --- |
| C#CC(=C)CO/C=C/[SiH3] | 0.000 |
| C#CC(=C)CO/C=C\[SiH3] | 0.063 |

C12H17NO (±0.03 eV)

| isomer | enthalpy above the lowest of these (eV) |
| --- | --- |
| c1ccc(CN[C@@H]2CCCCO2)cc1 | 0.000 |
| CCc1cccc(C=O)c1N(C)CC | 0.405 |
| Cc1cccc(/C=N/OC(C)(C)C)c1 | 0.979 |
| C#C[C@@]1(C=O)C[C@@H]2CCCC[C@H]2CN1 | 1.529 |

C7H10OSi (±0.008 eV)

| isomer | enthalpy above the lowest of these (eV) |
| --- | --- |
| C#C/C=C/OCC(=C)[SiH3] | 0.000 |
| C#C/C=C\OCC(=C)[SiH3] | 0.035 |

C5H8BrNO2 (±0.008 eV)

| isomer | enthalpy above the lowest of these (eV) |
| --- | --- |
| CO/C(CBr)=N/CC=O | 0.000 |
| CO/C(CBr)=N\CC=O | 0.132 |

C11H11NO2S (±0.011 eV)

| isomer | enthalpy above the lowest of these (eV) |
| --- | --- |
| CS(=O)(=O)c1cccc(/C=C/CC#N)c1 | 0.000 |
| CS(=O)(=O)c1cccc(/C=C\CC#N)c1 | 0.091 |

C12H16 (±0.01 eV)

| isomer | enthalpy above the lowest of these (eV) |
| --- | --- |
| C#C[C@H]1C=C[C@@H](C(C)(C)C)C=C1 | 0.000 |
| C#C[C@H]1C=C[C@H](C(C)(C)C)C=C1 | 0.001 |

C7H14ClNO (±0.009 eV)

| isomer | enthalpy above the lowest of these (eV) |
| --- | --- |
| OC[C@@H]1CCNC[C@@H](Cl)C1 | 0.000 |
| OC[C@@H]1CCNC[C@H](Cl)C1 | 0.082 |

C12H25FN4O2S (±0.013 eV)

| isomer | enthalpy above the lowest of these (eV) |
| --- | --- |
| CCN1CNC[C@@]1(F)NS(=O)(=O)[C@@H]1CCCCCNC1 | 0.000 |
| CCN1CNC[C@@]1(F)NS(=O)(=O)[C@H]1CCCCCNC1 | 0.017 |